## Acidities (computed, isolated molecules, 298.15 K, ±2 kJ/mol)

### C#CCC(=O)c1cccc(SC)c1

| ion formed | atom | deprotonation enthalpy (kJ/mol) |
| --- | --- | --- |
| C#C[CH-]C(=O)c1cccc(SC)c1 | C | 1438 |
| [C-]#CCC(=O)c1cccc(SC)c1 | C | 1532 |

### CC1CCCCC1[N+](=O)[O-]

| ion formed | atom | deprotonation enthalpy (kJ/mol) |
| --- | --- | --- |
| CC1CCCC[C-]1[N+](=O)[O-] | C | 1500 |

### COc1cc2cccc(C#N)c2[nH]1

| ion formed | atom | deprotonation enthalpy (kJ/mol) |
| --- | --- | --- |
| COc1cc2cccc(C#N)c2[n-]1 | N | 1400 |

### CS(=O)(=O)c1ccnc(O)c1

| ion formed | atom | deprotonation enthalpy (kJ/mol) |
| --- | --- | --- |
| CS(=O)(=O)c1ccnc([O-])c1 | O | 1400 |
| [CH2-]S(=O)(=O)c1ccnc(O)c1 | C | 1491 |